**Bonds broken and formed (computed, isolated molecules, 298.15 K, bond dissociation enthalpies in kcal/mol, ±0.6 kcal/mol)**

CSc1cccc(C(=O)OCS(C)(=O)=O)c1 + S → CS + CS(=O)(=O)COC(=O)c1cccc(S)c1: ΔH 4.1 kcal/mol
  broken: C-S in CSc1cccc(C(=O)OCS(C)(=O)=O)c1 69.3, S-H in S 90.9
  formed: C-S in CS 74.4, S-H in CS(=O)(=O)COC(=O)c1cccc(S)c1 81.7